## Heats of reaction (computed, isolated molecules, 298.15 K, from a machine-learned potential, ±3 kJ/mol)

| reaction | ΔH (kJ/mol) | Gibbs energy of reaction (kJ/mol) |
| --- | --- | --- |
| CC(=O)NC(C)C[N+](=O)[O-] + C = CC(=O)NC(C)C + C[N+](=O)[O-] | 20.6 | 7.0 |
| CC(=O)NC(C)C[N+](=O)[O-] + C = CCNC(C)=O + CC[N+](=O)[O-] | 24.1 | 10.7 |
| CC(=O)NC(C)C[N+](=O)[O-] + ClCl = CC(=O)NC(CCl)C[N+](=O)[O-] + Cl | -113.4 | -110.9 |
| CC(=O)NC(C)C[N+](=O)[O-] + 3 [H][H] = CC(=O)NC(C)CN + 2 O | -435.2 | -421.4 |
| CC(=O)NC(C)C[N+](=O)[O-] + ClCl = CC(C[N+](=O)[O-])NC(=O)CCl + Cl | -109.7 | -104.7 |
| CC(=O)NC(C)C[N+](=O)[O-] + O = CC(=O)O + CC(N)C[N+](=O)[O-] | 25.5 | 20.5 |